**Chain link cut from zinc sulfide, Zn19S19, heated, 1.5 ps at each temperature, calculated**

| temperature (K) | bonds left from before heating | pieces | outcome |
| --- | --- | --- | --- |
| 300 | 96% | 1 | bends but holds |
| 700 | 86% | 2 | loses a piece |
| 1100 | 88% | 2 | loses a piece |
| 1600 | 86% | 2 | loses a piece |
| 2200 | 63% | 2 | loses its order and sheds a piece |

Pieces at the end of 700 K: Zn18S19 and Zn